Acidities, calculated (gas phase, 298.15 K, ±2 kJ/mol)

**N#Cc1ocnc1CO**

ion formed: atom; deprotonation enthalpy (kJ/mol)
- N#Cc1ocnc1C[O-]: O; 1506.6

**CS(=O)(=O)CN=CCC=O**

- CS(=O)(=O)CN=C[CH-]C=O: C; 1385.0
- CS(=O)(=O)[CH-]N=CCC=O: C; 1459.1
- [CH2-]S(=O)(=O)CN=CCC=O: C; 1509.0